Heats of reaction, computed (isolated molecules, 298.15 K, ±0.6 kcal/mol):

reaction                                            ΔH (kcal/mol)  ΔG (kcal/mol)  log10 K
N#CC#Cc1cnns1 + ClCl -> N#CC#Cc1snnc1Cl + Cl        -25.4          -24.9          18.2
N#CC#Cc1nnns1 + O -> NC(=O)C#Cc1nnns1               -18.7          -8.1           5.9
N#CC(=O)c1nnsn1 + [H][H] -> N#CC(O)c1nnsn1          -23.1          -14.3          10.5
N#CC(F)(F)C1COC1 + ClCl -> N#CC(F)(F)C1COC1Cl + Cl  -32.0          -31.3          22.9
N#CC1(B(O)O)CO1 + O -> NC(=O)C1(B(O)O)CO1           -22.0          -10.7          7.8
N#CC1(F)CCCN1 + C -> C#N + CC1(F)CCCN1              0.0            -0.6           0.4
N#CC1(N)CC1(S)CN + O -> NCC1(S)CC1(N)C(N)=O         -21.6          -9.3           6.8
N#CC1(NO)CCC1 + ClCl -> N#CC1(NO)CCC1Cl + Cl        -29.5          -28.8          21.1
N#CC1C(N)C1CCO + [H][H] -> N#CCC(N)CCCO             -33.9          -26.0          19.0
N#CC1CC(Br)CN1 -> N#CC1C=CCN1 + Br                  16.9           5.4            -3.9
N#CC1CCC(S)CS1 + ClCl -> N#CC1CCC(S)(Cl)CS1 + Cl    -28.1          -27.2          20.0